Computed bonds broken and formed (gas phase, 298.15 K, bond dissociation enthalpies in kJ/mol, ±2 kJ/mol)

CP(C)COCCN + hydrogen peroxide, OO → NCCOO + CP(C)CO: ΔH -11.6 kJ/mol
  broken: O-C in CP(C)COCCN 332.0, O-O in hydrogen peroxide, OO 209.5
  formed: O-O in NCCOO 189.8, C-O in CP(C)CO 363.3